**Vibrations, calculated (gas phase, harmonic)**

C#C[C@H]1C[C@@H]1/C=C\OC(F)(F)F, C8H7F3O

Frequencies (harmonic, cm-1): 13, 32, 76, 83, 151, 161, 208, 261, 315, 432, 443, 479, 503, 541, 568, 617, 625, 636, 665, 731, 741, 809, 857, 888, 920, 925, 954, 1038, 1076, 1079, 1108, 1142, 1195, 1208, 1222, 1264, 1278, 1322, 1328, 1398, 1462, 1497, 1738, 2177, 3151, 3174, 3183, 3204, 3234, 3250, 3465
Zero-point energy: 352 kJ/mol
Entropy at 298.15 K (vibrations below 60 cm^-1 counted as 60): 450.3 J/(mol K)
Rotational constants (GHz): 1.930, 0.383, 0.350

C#C[C@H]1C[C@H]1/C=C/Oc1ccccc1, C13H12O

Frequencies (harmonic, cm-1): 19, 38, 67, 81, 128, 190, 200, 243, 275, 298, 386, 417, 422, 498, 517, 542, 601, 610, 620, 624, 663, 704, 769, 771, 809, 837, 841, 862, 895, 910, 952, 964, 981, 996, 999, 1017, 1044, 1068, 1098, 1122, 1129, 1141, 1171, 1188, 1196, 1229, 1268, 1276, 1325, 1340, 1355, 1382, 1423, 1492, 1494, 1530, 1640, 1649, 1732, 2177, 3149, 3157, 3166, 3179, 3185, 3186, 3192, 3205, 3210, 3215, 3246, 3466
Zero-point energy: 549 kJ/mol
Entropy at 298.15 K (vibrations below 60 cm^-1 counted as 60): 471.9 J/(mol K)
Rotational constants (GHz): 1.825, 0.260, 0.253

C#C[C@H]1C[C@@H]1/C=C/Oc1ccccc1, C13H12O

Frequencies (harmonic, cm-1): 24, 42, 53, 82, 113, 170, 204, 228, 286, 320, 385, 420, 448, 480, 504, 515, 584, 611, 619, 632, 662, 704, 768, 794, 830, 836, 844, 888, 904, 910, 934, 961, 981, 999, 1017, 1044, 1070, 1084, 1084, 1099, 1110, 1149, 1168, 1175, 1190, 1232, 1276, 1301, 1327, 1338, 1342, 1356, 1434, 1492, 1498, 1531, 1640, 1649, 1728, 2174, 3157, 3160, 3171, 3174, 3177, 3186, 3193, 3205, 3210, 3215, 3251, 3465
Zero-point energy: 549 kJ/mol
Entropy at 298.15 K (vibrations below 60 cm^-1 counted as 60): 473.2 J/(mol K)
Rotational constants (GHz): 3.130, 0.225, 0.216

C#C[C@H]1C[C@@H]1/C=C\Oc1ccccc1, C13H12O

Frequencies (harmonic, cm-1): 25, 36, 45, 100, 145, 153, 184, 248, 308, 335, 420, 423, 477, 501, 508, 527, 591, 610, 622, 659, 703, 728, 752, 767, 795, 826, 839, 872, 899, 910, 933, 946, 981, 1000, 1015, 1029, 1045, 1076, 1089, 1094, 1104, 1117, 1157, 1171, 1188, 1228, 1264, 1293, 1324, 1344, 1354, 1411, 1450, 1492, 1492, 1530, 1640, 1649, 1720, 2172, 3160, 3175, 3185, 3186, 3193, 3195, 3200, 3205, 3210, 3215, 3260, 3465
Zero-point energy: 550 kJ/mol
Entropy at 298.15 K (vibrations below 60 cm^-1 counted as 60): 468.2 J/(mol K)
Rotational constants (GHz): 1.872, 0.308, 0.281